Isomers of C14H16O3 (computed, isolated molecules, 298.15 K, ±0.012 eV)

isomer: enthalpy above the lowest of these (eV)
C=C(CO/C=C/c1ccc(C)cc1)OC(C)=O: 0.036
C=C(CO/C=C\c1ccc(C)cc1)OC(C)=O: 0.000